# Calculated enthalpies of isomers (isolated molecules, 298.15 K, ±0.012 eV)

## C7H7NO3

isomer: relative enthalpy (eV)
- C#CC/C=C/[C@@H](C=O)[N+](=O)[O-]: 0.000
- C#CC/C=C\[C@@H](C=O)[N+](=O)[O-]: 0.087

## C16H15BrN4OS

- CNCC(=O)c1c(C)sc(/C=N/c2ccc3cn[nH]c3c2)c1Br: 0.000
- CNCC(=O)c1c(C)sc(/C=N\c2ccc3cn[nH]c3c2)c1Br: 0.160